Calculated conformers of C=C=COC(C)=O (isolated molecules, atoms numbered as in the SMILES, hydrogens last, machine-learned potential, ±0.1 kcal/mol):

| conformer | shape | relative energy (kcal/mol) |
| --- | --- | --- |
| 1 | C2-C3-O4-C5 -180°; C3-O4-C5-C6 -180° | 0.00 |
| 2 | C2-C3-O4-C5 176°; C3-O4-C5-C6 178° | 0.03 |